**Bond strengths, calculated (isolated molecules, 298.15 K, ±0.02 eV)**

O=[N+]([O-])C1C2C(Cl)C21:

bond: radicals formed | bond dissociation enthalpy (eV)
C-H: O=[N+]([O-])C1[C]2C(Cl)C21 + hydrogen atom, [H] | 4.809
C-H: O=[N+]([O-])[C]1C2C(Cl)C12 + hydrogen atom, [H] | 4.355
C-H: O=[N+]([O-])C1C2[C](Cl)C21 + hydrogen atom, [H] | 4.322
C-Cl: O=[N+]([O-])C1C2[CH]C21 + chlorine atom, [Cl] | 3.625
C-N: O=[N+][O-] + ClC1C2[CH]C12 | 2.543

OCC1C2C(C3CO3)C12:

C-H: OCC1[C]2C(C3CO3)C21 + hydrogen atom, [H] | 4.898
O-H: [O]CC1C2C(C3CO3)C12 + hydrogen atom, [H] | 4.574
C-H: OCC1C2C(C3[CH]O3)C12 + hydrogen atom, [H] | 4.500
C-H: OCC1C2C([C]3CO3)C12 + hydrogen atom, [H] | 4.422
C-H: OC[C]1C2C1C2C1CO1 + hydrogen atom, [H] | 4.330
C-C: OCC1C2[CH]C21 + [CH]1CO1 | 4.220
C-H: OCC1C2[C](C3CO3)C12 + hydrogen atom, [H] | 4.191
C-H: O[CH]C1C2C(C3CO3)C12 + hydrogen atom, [H] | 4.046
C-O: hydroxyl radical, [OH] + [CH2]C1C2C(C3CO3)C12 | 3.937
C-C: [CH2]O + [CH]1C2C1C2C1CO1 | 3.794

OCC1C2CC12:

C-H: OCC1[C]2CC21 + hydrogen atom, [H] | 4.892
O-H: [O]CC1C2CC12 + hydrogen atom, [H] | 4.548
C-H: OCC1C2[CH]C21 + hydrogen atom, [H] | 4.385
C-H: OC[C]1C2CC12 + hydrogen atom, [H] | 4.314
C-H: O[CH]C1C2CC12 + hydrogen atom, [H] | 4.045
C-O: hydroxyl radical, [OH] + [CH2]C1C2CC12 | 3.934
C-C: [CH2]O + [CH]1C2CC12 | 3.780

C#CC1C2C=CC12:

C-H: [C]#CC1C2C=CC12 + hydrogen atom, [H] | 5.733
C-C: [C]#C + [CH]1C2C=CC12 | 5.724
C-H: C#CC1[C]2C=CC21 + hydrogen atom, [H] | 4.897
C-H: C#CC1C2[C]=CC21 + hydrogen atom, [H] | 4.792
C-H: C#C[C]1C2C=CC12 + hydrogen atom, [H] | 4.286